Computed conformers (isolated molecules, atoms numbered as in the SMILES, hydrogens last, ±0.1 kcal/mol):

**NC(=O)c1ccc2c(c1)CCCCN2**

conformer: shape | ΔE (kcal/mol)
1: H15-N1-C2-O3 158°; N1-C2-C4-C5 -18° | 0.00
2: H15-N1-C2-O3 158°; N1-C2-C4-C5 164° | 0.03
3: H15-N1-C2-O3 10°; N1-C2-C4-C5 -17° | 1.77
4: H15-N1-C2-O3 157°; N1-C2-C4-C5 164° | 1.79
5: H15-N1-C2-O3 -157°; N1-C2-C4-C5 16° | 2.30

**O=C(NC[P@@](CF)n1ncnc1F)Nc1csnn1**

1: O1-C2-N3-C4 9°; C2-N3-C4-P5 91°; N3-C4-P5-C6 -41°; C4-P5-C6-F7 177°; C4-P5-N8-N9 -43°; hydrogen bond N3-H···N9 2.15 Å | 0.00
2: O1-C2-N3-C4 -7°; C2-N3-C4-P5 149°; N3-C4-P5-C6 -41°; C4-P5-C6-F7 -72°; C4-P5-N8-N9 -46°; hydrogen bond N3-H···N9 2.12 Å | 2.08
3: O1-C2-N3-C4 13°; C2-N3-C4-P5 84°; N3-C4-P5-C6 -37°; C4-P5-C6-F7 58°; C4-P5-N8-N9 -23°; hydrogen bond N3-H···N19 2.00 Å | 2.60
4: O1-C2-N3-C4 10°; C2-N3-C4-P5 85°; N3-C4-P5-C6 -76°; C4-P5-C6-F7 178°; C4-P5-N8-N9 79°; hydrogen bond N3-H···N19 1.95 Å | 3.89
5: O1-C2-N3-C4 161°; C2-N3-C4-P5 119°; N3-C4-P5-C6 -36°; C4-P5-C6-F7 -66°; C4-P5-N8-N9 -40° | 5.08

**COC(=O)[C@@H](c1c(OC(F)(F)F)nsc1C(O)(F)F)C(F)(F)F**

1: C1-O2-C3-O4 -3°; O2-C3-C5-C6 -151°; C3-C5-C6-C7 -141°; C6-C7-O8-C9 -180°; C7-O8-C9-F10 180°; hydrogen bond O17-H···O4 1.86 Å | 0.00
2: C1-O2-C3-O4 3°; O2-C3-C5-C6 46°; C3-C5-C6-C7 42°; C6-C7-O8-C9 -172°; C7-O8-C9-F10 177° | 1.84
3: C1-O2-C3-O4 -2°; O2-C3-C5-C6 -132°; C3-C5-C6-C7 47°; C6-C7-O8-C9 -174°; C7-O8-C9-F10 58° | 2.28
4: C1-O2-C3-O4 -2°; O2-C3-C5-C6 -173°; C3-C5-C6-C7 57°; C6-C7-O8-C9 -175°; C7-O8-C9-F10 -64° | 2.55